Geometry and vibrations, calculated (isolated molecules, Å, at the energy minimum):

**CS(=O)(=O)[C@H]1CN[C@](Cc2ccncn2)(OC(F)(F)F)[C@@H](C=O)C1, C13H16F3N3O4S**

Vibrational wavenumbers, cm⁻¹: 32, 41, 46, 59, 62, 74, 90, 98, 106, 119, 155, 182, 185, 202, 210, 222, 249, 262, 267, 322, 328, 356, 368, 379, 382, 407, 431, 466, 486, 505, 524, 538, 554, 590, 633, 639, 671, 679, 690, 702, 708, 732, 766, 786, 805, 848, 854, 897, 901, 906, 915, 965, 970, 980, 984, 1008, 1012, 1021, 1029, 1061, 1084, 1102, 1119, 1131, 1162, 1180, 1186, 1189, 1207, 1215, 1228, 1240, 1257, 1268, 1285, 1292, 1306, 1326, 1332, 1346, 1351, 1363, 1370, 1376, 1394, 1405, 1418, 1423, 1462, 1464, 1486, 1495, 1495, 1508, 1556, 1606, 1631, 1772, 2947, 3025, 3052, 3061, 3065, 3075, 3084, 3116, 3133, 3142, 3168, 3177, 3181, 3208, 3216, 3467
Zero-point energy: 8.220 eV
Entropy at 298.15 K (vibrations below 60 cm^-1 counted as 60): 651.5 J/(mol K)
Rotational constants (GHz): 0.302, 0.184, 0.150

40
CS(=O)(=O)[C@H]1CN[C@](Cc2ccncn2)(OC(F)(F)F)[C@@H](C=O)C1
C 0.262 1.537 1.496
C -2.111 3.129 0.982
F -3.021 3.913 0.419
H -0.418 1.610 2.344
N -1.424 0.190 0.381
H -2.394 0.299 -1.443
H -2.585 -3.251 -1.598
C 3.368 -0.567 1.948
H -1.687 -3.357 -3.152
C 0.618 -0.138 -1.424
C -0.594 1.333 0.235
C 1.222 0.414 1.780
H -0.902 -0.904 -2.772
H -0.477 1.660 -1.858
H -1.451 -4.593 -1.889
H 4.447 -0.531 1.876
H -1.044 -0.468 1.055
C 1.506 -1.758 2.398
H 1.167 -0.576 -0.590
F -2.734 2.288 1.801
O 0.882 -3.021 -2.112
O 2.509 1.967 -1.264
F -1.334 3.911 1.749
H 1.050 -2.697 2.678
N 2.834 -1.733 2.315
N 0.674 -0.744 2.167
H 3.053 1.477 1.341
C 0.211 1.290 -1.090
C -1.658 -3.543 -2.082
C -1.837 -0.433 -0.857
H 0.798 2.481 1.413
O -0.335 -2.857 0.048
C 1.355 2.270 -1.081
C -0.656 -0.948 -1.708
O -1.419 2.536 -0.001
H 1.068 3.320 -0.898
S -0.296 -2.665 -1.376
H -2.532 -1.234 -0.614
H 1.287 -0.158 -2.279
C 2.599 0.551 1.660

**CS(=O)(=O)[C@H]1CN[C@H](N)OC1, C5H12N2O3S**

Vibrational wavenumbers, cm⁻¹: 48, 79, 144, 190, 210, 239, 256, 269, 296, 308, 357, 393, 457, 500, 517, 527, 587, 612, 774, 800, 840, 875, 899, 904, 939, 968, 985, 1032, 1101, 1112, 1128, 1178, 1187, 1196, 1222, 1245, 1301, 1323, 1347, 1354, 1370, 1374, 1407, 1414, 1422, 1461, 1465, 1495, 1508, 1514, 1640, 2948, 3020, 3055, 3062, 3070, 3113, 3138, 3166, 3178, 3512, 3530, 3624
Zero-point energy: 5.219 eV
Entropy at 298.15 K (vibrations below 60 cm^-1 counted as 60): 431.4 J/(mol K)
Rotational constants (GHz): 2.360, 0.561, 0.512

23
CS(=O)(=O)[C@H]1CN[C@H](N)OC1
O -1.149 -1.457 -0.216
H -4.138 -0.433 -0.355
H 3.101 -1.145 -0.130
H 0.499 -0.091 1.440
N -3.382 -1.062 -0.123
H -2.136 0.439 1.331
H 0.829 -1.794 -0.342
H -2.017 -0.131 -1.496
C 3.216 -0.266 0.497
H -0.555 1.717 -0.785
O 2.203 2.084 0.907
H 3.094 -0.501 1.550
H 4.188 0.192 0.324
C -0.637 1.292 0.217
O 2.124 1.143 -1.392
C -2.129 -0.452 -0.448
H 0.218 -0.650 -1.554
N -1.963 0.712 0.370
H -0.506 2.100 0.932
C 0.144 -0.966 -0.508
C 0.457 0.226 0.396
H -3.496 -1.919 -0.646
S 2.035 0.962 0.030

**CS(=O)(=O)[C@H]1CN[C@@H](N)OC1, C5H12N2O3S**

Vibrational wavenumbers, cm⁻¹: 59, 66, 156, 172, 194, 251, 256, 272, 289, 328, 373, 436, 473, 489, 508, 546, 653, 690, 717, 774, 821, 882, 902, 930, 957, 968, 994, 1021, 1072, 1098, 1122, 1133, 1173, 1192, 1217, 1263, 1281, 1318, 1335, 1349, 1365, 1369, 1394, 1408, 1433, 1462, 1463, 1491, 1508, 1517, 1642, 3026, 3053, 3062, 3065, 3078, 3118, 3157, 3167, 3177, 3501, 3516, 3608
Zero-point energy: 5.226 eV
Entropy at 298.15 K (vibrations below 60 cm^-1 counted as 60): 430.5 J/(mol K)
Rotational constants (GHz): 2.065, 0.644, 0.616

23
CS(=O)(=O)[C@H]1CN[C@@H](N)OC1
H -0.488 3.605 0.224
H -2.119 -0.247 0.168
H -0.924 2.823 -1.335
H -0.724 1.242 1.356
S 0.893 1.754 -0.250
C -1.193 -0.039 -0.366
O -0.144 -1.591 1.458
H 0.547 3.821 -1.213
H 1.007 -0.124 2.244
H -1.399 -2.733 0.434
H 1.528 -0.680 0.650
O 1.308 1.110 -1.466
C -0.455 -2.223 0.219
C 0.659 -0.443 1.268
H 0.419 -3.558 -1.024
O 1.878 2.208 0.689
H 0.752 -3.806 0.561
C -0.115 3.139 -0.683
N -0.653 -1.292 -0.863
H 0.238 -1.114 -1.315
C -0.207 0.646 0.603
N 0.629 -3.097 -0.149
H -1.436 0.601 -1.211

**CS(=O)(=O)[C@H]1CN[C@H](O)C[C@H]1S, C6H13NO3S2**

Vibrational wavenumbers, cm⁻¹: 80, 92, 127, 160, 178, 206, 232, 242, 285, 298, 332, 340, 361, 380, 426, 445, 481, 504, 539, 594, 672, 692, 730, 764, 829, 871, 917, 928, 945, 974, 979, 988, 1057, 1072, 1078, 1133, 1172, 1189, 1197, 1227, 1252, 1282, 1288, 1324, 1348, 1351, 1360, 1367, 1394, 1395, 1444, 1459, 1471, 1484, 1501, 1511, 2692, 2995, 3051, 3059, 3059, 3066, 3086, 3127, 3144, 3166, 3178, 3565, 3836
Zero-point energy: 5.515 eV
Entropy at 298.15 K (vibrations below 60 cm^-1 counted as 60): 455.7 J/(mol K)
Rotational constants (GHz): 1.008, 0.672, 0.481

25
CS(=O)(=O)[C@H]1CN[C@H](O)C[C@H]1S
S -2.645 0.573 0.460
H 2.399 -1.731 0.068
H -1.460 2.907 -0.564
N 1.529 -1.236 0.195
C -0.107 0.276 -0.776
S 0.565 1.799 -0.051
C -0.613 -1.118 1.295
H -0.234 3.075 -1.866
H -2.050 1.308 1.409
O 1.903 1.965 -0.543
H 1.050 -2.371 1.833
H 0.632 -1.476 -1.727
C -0.412 3.072 -0.795
H -1.595 -1.202 -0.599
H 0.715 -3.751 0.048
C 0.563 -2.006 0.927
H -0.055 3.999 -0.350
O 0.015 -3.113 0.201
C 1.030 -0.701 -1.061
O 0.314 1.830 1.364
C -1.186 -0.431 0.058
H -0.272 -0.368 2.004
H -0.540 0.606 -1.722
H -1.391 -1.721 1.757
H 1.843 -0.185 -1.566

**CS(=O)(=O)[C@H]1CN[C@H](OC(F)(F)F)[C@H](O)C1, C7H12F3NO4S**

Vibrational wavenumbers, cm⁻¹: 25, 39, 51, 54, 121, 142, 153, 189, 198, 230, 248, 283, 296, 328, 347, 369, 405, 413, 464, 468, 505, 516, 550, 560, 634, 660, 684, 740, 776, 790, 866, 876, 902, 908, 939, 964, 973, 993, 1054, 1092, 1104, 1112, 1147, 1163, 1179, 1206, 1209, 1254, 1276, 1284, 1302, 1313, 1338, 1351, 1354, 1370, 1379, 1384, 1397, 1414, 1436, 1461, 1465, 1488, 1502, 1510, 3033, 3053, 3056, 3063, 3065, 3075, 3112, 3138, 3167, 3179, 3504, 3819
Zero-point energy: 5.794 eV
Entropy at 298.15 K (vibrations below 60 cm^-1 counted as 60): 526.8 J/(mol K)
Rotational constants (GHz): 1.223, 0.212, 0.202

28
CS(=O)(=O)[C@H]1CN[C@H](OC(F)(F)F)[C@H](O)C1
F -2.153 -3.639 -0.779
H -0.035 1.742 -0.695
H 1.678 3.662 -0.126
F -3.824 -3.362 0.553
O 3.236 0.540 -0.487
H 1.351 -0.286 1.125
C 0.558 0.441 0.938
H -2.632 0.413 1.269
S 2.276 1.519 -0.913
F -1.851 -3.726 1.339
C 0.648 0.911 -0.511
N -0.976 -0.841 -1.190
C -2.541 -3.105 0.373
H 0.687 1.267 1.636
C 2.477 2.958 0.092
O -1.776 0.813 1.093
C -0.793 -0.201 1.203
H -0.320 -2.100 0.314
O -2.375 -1.773 0.420
H 0.333 0.109 -2.503
H 1.090 -1.015 -1.380
H -0.805 -0.644 2.203
C 0.324 -0.242 -1.474
H 3.437 3.378 -0.200
O 2.247 1.945 -2.283
H -1.706 -0.150 -1.327
H 2.493 2.679 1.141
C -1.045 -1.295 0.172

**CS(=O)(=O)[C@H]1CN[C@H](OC(F)(F)F)[C@@H](O)C1, C7H12F3NO4S**

Vibrational wavenumbers, cm⁻¹: 25, 38, 50, 61, 119, 142, 154, 197, 202, 226, 248, 285, 289, 343, 348, 371, 387, 433, 439, 473, 499, 510, 524, 548, 564, 634, 673, 689, 773, 785, 831, 887, 898, 914, 966, 977, 980, 1045, 1084, 1109, 1114, 1125, 1149, 1176, 1180, 1202, 1214, 1240, 1274, 1285, 1305, 1310, 1319, 1332, 1352, 1365, 1375, 1387, 1399, 1421, 1439, 1460, 1466, 1495, 1500, 1510, 2984, 3048, 3054, 3061, 3063, 3063, 3110, 3138, 3165, 3180, 3504, 3824
Zero-point energy: 5.784 eV
Entropy at 298.15 K (vibrations below 60 cm^-1 counted as 60): 527.9 J/(mol K)
Rotational constants (GHz): 1.186, 0.214, 0.198

28
CS(=O)(=O)[C@H]1CN[C@H](OC(F)(F)F)[C@@H](O)C1
C -0.126 1.179 -1.023
H -1.282 -0.348 1.026
F 4.347 1.427 2.267
N 1.230 1.198 -0.489
H -0.954 -1.926 0.313
C -2.994 -1.770 -1.704
H -3.069 -2.182 -0.702
H -0.120 1.606 -2.022
O 0.779 -1.360 2.158
C 0.793 -0.831 0.853
O -3.166 0.589 -0.628
C -0.721 -0.239 -1.048
H 0.684 1.207 1.513
O -2.351 0.401 -2.969
H 1.865 0.699 -1.103
C 3.056 1.586 2.039
H 1.669 -1.294 2.514
H -0.203 -0.837 -1.802
F 2.421 1.593 3.218
S -2.406 -0.106 -1.627
C 1.284 0.606 0.824
C -0.633 -0.885 0.330
H -2.335 -2.358 -2.337
H -3.981 -1.699 -2.156
H -0.752 1.813 -0.392
H 1.455 -1.414 0.200
F 2.861 2.777 1.487
O 2.647 0.566 1.260